Computed electron affinities of radicals (isolated molecules, 298.15 K, ±1.8 kJ/mol)

radical	anion	electron affinity (kJ/mol)
CCC1=CN=N[N]1	CCc1cnn[n-]1	316